## Enthalpies of isomers of C5H9NO2, computed (isolated molecules, 298.15 K, ±0.18 kcal/mol)

{"isomer": "N[C@@H](C=O)C[C@@H]1CO1", "relative_enthalpy_kcal_per_mol": 0.0}
{"isomer": "N[C@@H](C=O)C[C@H]1CO1", "relative_enthalpy_kcal_per_mol": 0.8}